Proton affinities (calculated, gas phase, 298.15 K, ±0.5 kcal/mol)

**O=COCCC1CO1**

ion formed       atom  proton affinity (kcal/mol)
O=COCCC1C[OH+]1  O     204.8

**COc1coc(O)n1**

ion formed         atom  proton affinity (kcal/mol)
COc1coc(O)[nH+]1   N     214.2
C[OH+]c1coc(O)n1   O     180.2
COc1coc([OH2+])n1  O     158.1

**CCCC(=O)CCl**

ion formed       atom  proton affinity (kcal/mol)
CCCC(=[OH+])CCl  O     195.9

**CN(C=CN)CCN**

ion formed        atom  proton affinity (kcal/mol)
C[NH+](C=CN)CCN   N     236.0
CN(C=CN)CC[NH3+]  N     234.5
CN(C=C[NH3+])CCN  N     232.2

**OB(O)C1CNCOC1**

ion formed          atom  proton affinity (kcal/mol)
OB(O)C1C[NH2+]COC1  N     225.1